## Effects of one substituent (calculated, isolated molecules, 298.15 K, machine-learned potential, ±2 kJ/mol)

### Bond dissociation enthalpy

substituent,molecule,product,bond dissociation enthalpy (kJ/mol)
methoxycarbonyl,COC(=O)c1cccnc1SC,COC(=O)c1cc[c]nc1SC + [H],448
carboxy,CSc1ncccc1C(=O)O,CSc1n[c]ccc1C(=O)O + [H],448
formyl,CSc1ncccc1C=O,CSc1n[c]ccc1C=O + [H],448
acetyl,CSc1ncccc1C(C)=O,CSc1n[c]ccc1C(C)=O + [H],449
tert-butyl,CSc1ncccc1C(C)(C)C,CSc1n[c]ccc1C(C)(C)C + [H],450
nitro,CSc1ncccc1[N+](=O)[O-],CSc1n[c]ccc1[N+](=O)[O-] + [H],450
H,2-methylthiopyridine (CSc1ccccn1),CSc1ccc[c]n1 + [H],450
phenyl,CSc1ncccc1-c1ccccc1,CSc1n[c]ccc1-c1ccccc1 + [H],450
methylthio,CSc1cccnc1SC,CSc1cc[c]nc1SC + [H],450
methylsulfonyl,CSc1ncccc1S(C)(=O)=O,CSc1n[c]ccc1S(C)(=O)=O + [H],450
carbamoyl,CSc1ncccc1C(N)=O,CSc1n[c]ccc1C(N)=O + [H],451
ethyl,CCc1cccnc1SC,CCc1cc[c]nc1SC + [H],451
isopropyl,CSc1ncccc1C(C)C,CSc1n[c]ccc1C(C)C + [H],451
vinyl,C=Cc1cccnc1SC,C=Cc1cc[c]nc1SC + [H],451
ethynyl,C#Cc1cccnc1SC,C#Cc1cc[c]nc1SC + [H],451
trifluoromethyl,CSc1ncccc1C(F)(F)F,CSc1n[c]ccc1C(F)(F)F + [H],451
cyclopropyl,CSc1ncccc1C1CC1,CSc1n[c]ccc1C1CC1 + [H],451
aminomethyl,CSc1ncccc1CN,CSc1n[c]ccc1CN + [H],451
methyl,CSc1ncccc1C,CSc1n[c]ccc1C + [H],451
cyano,CSc1ncccc1C#N,CSc1n[c]ccc1C#N + [H],452
hydroxymethyl,CSc1ncccc1CO,CSc1n[c]ccc1CO + [H],452
benzyl,CSc1ncccc1Cc1ccccc1,CSc1n[c]ccc1Cc1ccccc1 + [H],452
mercapto,CSc1ncccc1S,CSc1n[c]ccc1S + [H],452
bromo,CSc1ncccc1Br,CSc1n[c]ccc1Br + [H],452
dimethylamino,CSc1ncccc1N(C)C,CSc1n[c]ccc1N(C)C + [H],453
chloro,CSc1ncccc1Cl,CSc1n[c]ccc1Cl + [H],453
acetoxy,CSc1ncccc1OC(C)=O,CSc1n[c]ccc1OC(C)=O + [H],454
acetamido,CSc1ncccc1NC(C)=O,CSc1n[c]ccc1NC(C)=O + [H],455
fluoro,CSc1ncccc1F,CSc1n[c]ccc1F + [H],455
amino,CSc1ncccc1N,CSc1n[c]ccc1N + [H],455
hydroxy,CSc1ncccc1O,CSc1n[c]ccc1O + [H],455
methoxy,COc1cccnc1SC,COc1cc[c]nc1SC + [H],456

substituent,molecule,product,bond dissociation enthalpy (kJ/mol)
dimethylamino,CN(C)c1c[nH]c2cc([N+](=O)[O-])ccc12,CN(C)C1=C[N]c2cc([N+](=O)[O-])ccc21 + [H],338
amino,Nc1c[nH]c2cc([N+](=O)[O-])ccc12,NC1=C[N]c2cc([N+](=O)[O-])ccc21 + [H],340
hydroxy,O=[N+]([O-])c1ccc2c(O)c[nH]c2c1,O=[N+]([O-])c1ccc2c(c1)[N]C=C2O + [H],358
methoxy,COc1c[nH]c2cc([N+](=O)[O-])ccc12,COC1=C[N]c2cc([N+](=O)[O-])ccc21 + [H],358
methylthio,CSc1c[nH]c2cc([N+](=O)[O-])ccc12,CSC1=C[N]c2cc([N+](=O)[O-])ccc21 + [H],362
acetamido,CC(=O)Nc1c[nH]c2cc([N+](=O)[O-])ccc12,CC(=O)NC1=C[N]c2cc([N+](=O)[O-])ccc21 + [H],367
vinyl,C=Cc1c[nH]c2cc([N+](=O)[O-])ccc12,C=CC1=C[N]c2cc([N+](=O)[O-])ccc21 + [H],367
mercapto,O=[N+]([O-])c1ccc2c(S)c[nH]c2c1,O=[N+]([O-])c1ccc2c(c1)[N]C=C2S + [H],370
phenyl,O=[N+]([O-])c1ccc2c(-c3ccccc3)c[nH]c2c1,O=[N+]([O-])c1ccc2c(c1)[N]C=C2c1ccccc1 + [H],375
cyclopropyl,O=[N+]([O-])c1ccc2c(C3CC3)c[nH]c2c1,O=[N+]([O-])c1ccc2c(c1)[N]C=C2C1CC1 + [H],376
fluoro,O=[N+]([O-])c1ccc2c(F)c[nH]c2c1,O=[N+]([O-])c1ccc2c(c1)[N]C=C2F + [H],378
acetoxy,CC(=O)Oc1c[nH]c2cc([N+](=O)[O-])ccc12,CC(=O)OC1=C[N]c2cc([N+](=O)[O-])ccc21 + [H],379
ethynyl,C#Cc1c[nH]c2cc([N+](=O)[O-])ccc12,C#CC1=C[N]c2cc([N+](=O)[O-])ccc21 + [H],380
chloro,O=[N+]([O-])c1ccc2c(Cl)c[nH]c2c1,O=[N+]([O-])c1ccc2c(c1)[N]C=C2Cl + [H],380
bromo,O=[N+]([O-])c1ccc2c(Br)c[nH]c2c1,O=[N+]([O-])c1ccc2c(c1)[N]C=C2Br + [H],382
methyl,Cc1c[nH]c2cc([N+](=O)[O-])ccc12,CC1=C[N]c2cc([N+](=O)[O-])ccc21 + [H],385
ethyl,CCc1c[nH]c2cc([N+](=O)[O-])ccc12,CCC1=C[N]c2cc([N+](=O)[O-])ccc21 + [H],386
isopropyl,CC(C)c1c[nH]c2cc([N+](=O)[O-])ccc12,CC(C)C1=C[N]c2cc([N+](=O)[O-])ccc21 + [H],387
tert-butyl,CC(C)(C)c1c[nH]c2cc([N+](=O)[O-])ccc12,CC(C)(C)C1=C[N]c2cc([N+](=O)[O-])ccc21 + [H],387
aminomethyl,NCc1c[nH]c2cc([N+](=O)[O-])ccc12,NCC1=C[N]c2cc([N+](=O)[O-])ccc21 + [H],388
hydroxymethyl,O=[N+]([O-])c1ccc2c(CO)c[nH]c2c1,O=[N+]([O-])c1ccc2c(c1)[N]C=C2CO + [H],393
H,O=[N+]([O-])c1ccc2cc[nH]c2c1,O=[N+]([O-])c1ccc2c(c1)[N]C=C2 + [H],397
carbamoyl,NC(=O)c1c[nH]c2cc([N+](=O)[O-])ccc12,NC(=O)C1=C[N]c2cc([N+](=O)[O-])ccc21 + [H],398
cyano,N#Cc1c[nH]c2cc([N+](=O)[O-])ccc12,N#CC1=C[N]c2cc([N+](=O)[O-])ccc21 + [H],400
acetyl,CC(=O)c1c[nH]c2cc([N+](=O)[O-])ccc12,CC(=O)C1=C[N]c2cc([N+](=O)[O-])ccc21 + [H],402
methoxycarbonyl,COC(=O)c1c[nH]c2cc([N+](=O)[O-])ccc12,COC(=O)C1=C[N]c2cc([N+](=O)[O-])ccc21 + [H],405
formyl,O=Cc1c[nH]c2cc([N+](=O)[O-])ccc12,O=CC1=C[N]c2cc([N+](=O)[O-])ccc21 + [H],406
carboxy,O=C(O)c1c[nH]c2cc([N+](=O)[O-])ccc12,O=C(O)C1=C[N]c2cc([N+](=O)[O-])ccc21 + [H],408
nitro,O=[N+]([O-])c1ccc2c([N+](=O)[O-])c[nH]c2c1,O=[N+]([O-])C1=C[N]c2cc([N+](=O)[O-])ccc21 + [H],410
trifluoromethyl,O=[N+]([O-])c1ccc2c(C(F)(F)F)c[nH]c2c1,O=[N+]([O-])c1ccc2c(c1)[N]C=C2C(F)(F)F + [H],411
methylsulfonyl,CS(=O)(=O)c1c[nH]c2cc([N+](=O)[O-])ccc12,CS(=O)(=O)C1=C[N]c2cc([N+](=O)[O-])ccc21 + [H],414

### Deprotonation enthalpy

substituent,molecule,product,deprotonation enthalpy (kJ/mol)
carboxy,O=C(O)CNS(=O)(=O)c1cccc([N+](=O)[O-])c1,O=C(O)C[N-]S(=O)(=O)c1cccc([N+](=O)[O-])c1,1333
methylsulfonyl,CS(=O)(=O)CNS(=O)(=O)c1cccc([N+](=O)[O-])c1,CS(=O)(=O)C[N-]S(=O)(=O)c1cccc([N+](=O)[O-])c1,1338
nitro,O=[N+]([O-])CNS(=O)(=O)c1cccc([N+](=O)[O-])c1,O=[N+]([O-])C[N-]S(=O)(=O)c1cccc([N+](=O)[O-])c1,1340
cyano,N#CCNS(=O)(=O)c1cccc([N+](=O)[O-])c1,N#CC[N-]S(=O)(=O)c1cccc([N+](=O)[O-])c1,1350
chloro,O=[N+]([O-])c1cccc(S(=O)(=O)NCCl)c1,O=[N+]([O-])c1cccc(S(=O)(=O)[N-]CCl)c1,1351
trifluoromethyl,O=[N+]([O-])c1cccc(S(=O)(=O)NCC(F)(F)F)c1,O=[N+]([O-])c1cccc(S(=O)(=O)[N-]CC(F)(F)F)c1,1359
carbamoyl,NC(=O)CNS(=O)(=O)c1cccc([N+](=O)[O-])c1,NC(=O)C[N-]S(=O)(=O)c1cccc([N+](=O)[O-])c1,1363
fluoro,O=[N+]([O-])c1cccc(S(=O)(=O)NCF)c1,O=[N+]([O-])c1cccc(S(=O)(=O)[N-]CF)c1,1369
acetoxy,CC(=O)OCNS(=O)(=O)c1cccc([N+](=O)[O-])c1,CC(=O)OC[N-]S(=O)(=O)c1cccc([N+](=O)[O-])c1,1372
formyl,O=CCNS(=O)(=O)c1cccc([N+](=O)[O-])c1,O=CC[N-]S(=O)(=O)c1cccc([N+](=O)[O-])c1,1373
mercapto,O=[N+]([O-])c1cccc(S(=O)(=O)NCS)c1,O=[N+]([O-])c1cccc(S(=O)(=O)[N-]CS)c1,1373
methylthio,CSCNS(=O)(=O)c1cccc([N+](=O)[O-])c1,CSC[N-]S(=O)(=O)c1cccc([N+](=O)[O-])c1,1374
acetamido,CC(=O)NCNS(=O)(=O)c1cccc([N+](=O)[O-])c1,CC(=O)NC[N-]S(=O)(=O)c1cccc([N+](=O)[O-])c1,1374
hydroxymethyl,O=[N+]([O-])c1cccc(S(=O)(=O)NCCO)c1,O=[N+]([O-])c1cccc(S(=O)(=O)[N-]CCO)c1,1375
hydroxy,O=[N+]([O-])c1cccc(S(=O)(=O)NCO)c1,O=[N+]([O-])c1cccc(S(=O)(=O)[N-]CO)c1,1380
acetyl,CC(=O)CNS(=O)(=O)c1cccc([N+](=O)[O-])c1,CC(=O)C[N-]S(=O)(=O)c1cccc([N+](=O)[O-])c1,1380
methoxy,COCNS(=O)(=O)c1cccc([N+](=O)[O-])c1,COC[N-]S(=O)(=O)c1cccc([N+](=O)[O-])c1,1383
ethynyl,C#CCNS(=O)(=O)c1cccc([N+](=O)[O-])c1,C#CC[N-]S(=O)(=O)c1cccc([N+](=O)[O-])c1,1384
amino,NCNS(=O)(=O)c1cccc([N+](=O)[O-])c1,NC[N-]S(=O)(=O)c1cccc([N+](=O)[O-])c1,1389
methoxycarbonyl,COC(=O)CNS(=O)(=O)c1cccc([N+](=O)[O-])c1,COC(=O)C[N-]S(=O)(=O)c1cccc([N+](=O)[O-])c1,1390
vinyl,C=CCNS(=O)(=O)c1cccc([N+](=O)[O-])c1,C=CC[N-]S(=O)(=O)c1cccc([N+](=O)[O-])c1,1392
tert-butyl,CC(C)(C)CNS(=O)(=O)c1cccc([N+](=O)[O-])c1,CC(C)(C)C[N-]S(=O)(=O)c1cccc([N+](=O)[O-])c1,1393
aminomethyl,NCCNS(=O)(=O)c1cccc([N+](=O)[O-])c1,NCC[N-]S(=O)(=O)c1cccc([N+](=O)[O-])c1,1394
dimethylamino,CN(C)CNS(=O)(=O)c1cccc([N+](=O)[O-])c1,CN(C)C[N-]S(=O)(=O)c1cccc([N+](=O)[O-])c1,1395
isopropyl,CC(C)CNS(=O)(=O)c1cccc([N+](=O)[O-])c1,CC(C)C[N-]S(=O)(=O)c1cccc([N+](=O)[O-])c1,1396
ethyl,CCCNS(=O)(=O)c1cccc([N+](=O)[O-])c1,CCC[N-]S(=O)(=O)c1cccc([N+](=O)[O-])c1,1398
cyclopropyl,O=[N+]([O-])c1cccc(S(=O)(=O)NCC2CC2)c1,O=[N+]([O-])c1cccc(S(=O)(=O)[N-]CC2CC2)c1,1398
H,CNS(=O)(=O)c1cccc([N+](=O)[O-])c1,C[N-]S(=O)(=O)c1cccc([N+](=O)[O-])c1,1400
methyl,CCNS(=O)(=O)c1cccc([N+](=O)[O-])c1,CC[N-]S(=O)(=O)c1cccc([N+](=O)[O-])c1,1401